Heats of reaction (computed, gas phase, 298.15 K, machine-learned potential, ±3 kJ/mol)

reaction,type,ΔH (kJ/mol)
Nc1cscc1Br + O[N+](=O)[O-] = Nc1csc([N+](=O)[O-])c1Br + O,nitration of the aromatic ring with nitric acid,-96.2